Vibrations, computed (isolated molecules, harmonic)

CO[C@H]1C[C@H](C(C)C)CC[C@H]2NCC[C@H]21, C13H25NO

Harmonic vibrations (cm^-1): 46, 49, 68, 98, 136, 173, 175, 206, 230, 242, 246, 251, 262, 273, 313, 344, 376, 392, 437, 446, 496, 537, 580, 614, 667, 700, 725, 832, 850, 857, 880, 887, 915, 927, 944, 957, 971, 994, 1010, 1019, 1028, 1049, 1073, 1081, 1095, 1112, 1126, 1137, 1144, 1182, 1188, 1189, 1206, 1212, 1222, 1233, 1248, 1260, 1289, 1292, 1312, 1327, 1331, 1342, 1355, 1361, 1367, 1370, 1377, 1394, 1400, 1402, 1411, 1420, 1425, 1428, 1475, 1479, 1486, 1492, 1493, 1496, 1498, 1504, 1506, 1511, 1515, 1517, 1521, 2941, 2993, 2996, 3002, 3011, 3013, 3027, 3031, 3036, 3038, 3039, 3046, 3050, 3052, 3059, 3076, 3087, 3099, 3102, 3102, 3106, 3113, 3114, 3132, 3474
Zero-point energy: 973.4 kJ/mol
Entropy at 298.15 K (vibrations below 60 cm^-1 counted as 60): 515.7 J/(mol K)
Rotational constants (GHz): 1.053, 0.393, 0.340

CO[C@H]1C[C@H](C(C)C)CC[C@H]2NCC[C@@H]21, C13H25NO

Harmonic vibrations (cm^-1): 52, 69, 74, 94, 104, 165, 186, 194, 218, 231, 241, 245, 263, 288, 332, 356, 367, 405, 428, 471, 502, 515, 531, 598, 620, 681, 798, 825, 834, 847, 888, 910, 921, 932, 944, 960, 974, 987, 1023, 1035, 1042, 1048, 1064, 1086, 1102, 1120, 1140, 1146, 1158, 1167, 1179, 1185, 1190, 1204, 1217, 1241, 1248, 1256, 1282, 1290, 1298, 1317, 1323, 1326, 1336, 1353, 1362, 1368, 1378, 1392, 1398, 1406, 1408, 1416, 1425, 1427, 1447, 1476, 1482, 1492, 1492, 1499, 1500, 1501, 1509, 1513, 1515, 1518, 1525, 2906, 2950, 2956, 2995, 3007, 3014, 3017, 3023, 3029, 3032, 3038, 3050, 3055, 3063, 3069, 3072, 3084, 3095, 3099, 3104, 3109, 3113, 3120, 3133, 3527
Zero-point energy: 972.2 kJ/mol
Entropy at 298.15 K (vibrations below 60 cm^-1 counted as 60): 517.8 J/(mol K)
Rotational constants (GHz): 0.865, 0.439, 0.319

CO[C@H]1C[C@H]([C@@H](C)n2ncnn2)CN1, C8H15N5O

Harmonic vibrations (cm^-1): 40, 45, 60, 88, 94, 126, 191, 212, 226, 234, 289, 293, 333, 410, 444, 494, 540, 561, 656, 717, 729, 740, 823, 870, 891, 895, 931, 972, 989, 1005, 1021, 1040, 1056, 1059, 1113, 1139, 1147, 1159, 1165, 1170, 1184, 1194, 1206, 1233, 1237, 1274, 1291, 1310, 1317, 1338, 1359, 1381, 1392, 1398, 1401, 1418, 1421, 1456, 1472, 1486, 1493, 1496, 1501, 1509, 1526, 1531, 2996, 3004, 3005, 3039, 3054, 3065, 3080, 3081, 3089, 3134, 3139, 3144, 3145, 3294, 3601
Zero-point energy: 649.9 kJ/mol
Entropy at 298.15 K (vibrations below 60 cm^-1 counted as 60): 486.7 J/(mol K)
Rotational constants (GHz): 1.515, 0.367, 0.341

CO[C@H]1C[C@@H]([C@@H](C)n2ncnn2)CN1, C8H15N5O

Harmonic vibrations (cm^-1): 28, 48, 72, 84, 101, 158, 209, 222, 230, 236, 311, 324, 350, 416, 435, 463, 490, 662, 716, 727, 740, 777, 801, 865, 889, 895, 970, 977, 987, 1006, 1016, 1025, 1042, 1062, 1106, 1117, 1138, 1155, 1166, 1170, 1189, 1204, 1223, 1234, 1243, 1270, 1280, 1306, 1318, 1322, 1344, 1376, 1385, 1395, 1406, 1415, 1422, 1463, 1482, 1490, 1494, 1501, 1509, 1510, 1517, 1529, 3002, 3008, 3033, 3053, 3066, 3074, 3084, 3095, 3104, 3130, 3136, 3141, 3141, 3294, 3552
Zero-point energy: 651.5 kJ/mol
Entropy at 298.15 K (vibrations below 60 cm^-1 counted as 60): 479.0 J/(mol K)
Rotational constants (GHz): 1.138, 0.518, 0.424